**Computed proton affinities (isolated molecules, 298.15 K, from a machine-learned potential, ±3 kJ/mol)**

NC(=O)CC(=O)Nc1cccc(C(=O)O)c1:

ion formed: atom, proton affinity (kJ/mol)
NC(=O)CC(=[OH+])Nc1cccc(C(=O)O)c1: O, 910.1
NC(=O)CC(=O)Nc1cccc(C(O)=[OH+])c1: O, 853.6

NC(=O)CC(=O)Nc1cccc(C(F)(F)F)c1:

NC(=O)CC(=[OH+])Nc1cccc(C(F)(F)F)c1: O, 898.1
NC(=[OH+])CC(=O)Nc1cccc(C(F)(F)F)c1: O, 897.7

NC(=O)CC(=O)Nc1cccc(C(N)=O)c1:

NC(=O)c1cccc(NC(=O)CC(N)=[OH+])c1: O, 931.1
NC(=O)CC(=[OH+])Nc1cccc(C(N)=O)c1: O, 917.3
NC(=O)CC(=O)Nc1cccc(C(N)=[OH+])c1: O, 916.2

NC(=O)CC(=O)Nc1cccc(C2CC2)c1:

NC(=O)CC(=[OH+])Nc1cccc(C2CC2)c1: O, 924.2

NC(=O)CC(=O)Nc1cccc(F)c1:

NC(=O)CC(=[OH+])Nc1cccc(F)c1: O, 905.7
NC(=[OH+])CC(=O)Nc1cccc(F)c1: O, 904.9

NC(=O)CC(=O)Nc1cccc(N)c1:

NC(=O)CC(=[OH+])Nc1cccc(N)c1: O, 926.9
NC(=O)CC(=O)Nc1cccc([NH3+])c1: N, 910.3